Computed enthalpies of homolysis (gas phase, 298.15 K, some bonds left out, from a machine-learned potential, ±0.7 kcal/mol):

COCC(=O)Nc1nnco1:

bond	radicals formed	enthalpy of homolysis (kcal/mol)
C-O	methoxy radical (C[O]) + [CH2]C(=O)Nc1nnco1	80.5
C-C	[CH2]OC + O=[C]Nc1nnco1	86.0
C-N	COC[C]=O + [NH]c1nnco1	82.2
C-N	COCC([NH])=O + [c]1nnco1	121.1
C-H	[CH2]OCC(=O)Nc1nnco1 + hydrogen atom ([H])	97.8
C-H	CO[CH]C(=O)Nc1nnco1 + hydrogen atom ([H])	88.1
N-H	COCC(=O)[N]c1nnco1 + hydrogen atom ([H])	99.8
C-H	COCC(=O)Nc1nn[c]o1 + hydrogen atom ([H])	121.4

COCC(=O)c1c[nH]c(Oc2cnccc2CO)n1:

bond	radicals formed	enthalpy of homolysis (kcal/mol)
C-O	methyl radical ([CH3]) + [O]CC(=O)c1c[nH]c(Oc2cnccc2CO)n1	84.1
C-O	methoxy radical (C[O]) + [CH2]C(=O)c1c[nH]c(Oc2cnccc2CO)n1	77.7
C-C	[CH2]OC + O=[C]c1c[nH]c(Oc2cnccc2CO)n1	81.7
C-C	COC[C]=O + OCc1ccncc1Oc1n[c]c[nH]1	106.5
C-O	COCC(=O)c1c[nH][c]n1 + [O]c1cnccc1CO	88.6
C-O	COCC(=O)c1c[nH]c([O])n1 + OCc1[c]cncc1	74.4
C-C	COCC(=O)c1c[nH]c(Oc2[c]ccnc2)n1 + [CH2]O	105.8
C-O	[CH2]c1ccncc1Oc1nc(C(=O)COC)c[nH]1 + hydroxyl radical ([OH])	86.3
C-H	[CH2]OCC(=O)c1c[nH]c(Oc2cnccc2CO)n1 + hydrogen atom ([H])	97.7
C-H	CO[CH]C(=O)c1c[nH]c(Oc2cnccc2CO)n1 + hydrogen atom ([H])	86.6
C-H	COCC(=O)c1[c][nH]c(Oc2cnccc2CO)n1 + hydrogen atom ([H])	122.1
N-H	COCC(=O)C1=C[N]C(Oc2cnccc2CO)=N1 + hydrogen atom ([H])	89.8
C-H	COCC(=O)c1c[nH]c(Oc2[c]nccc2CO)n1 + hydrogen atom ([H])	107.8
C-H	COCC(=O)c1c[nH]c(Oc2cn[c]cc2CO)n1 + hydrogen atom ([H])	108.3
C-H	COCC(=O)c1c[nH]c(Oc2cnc[c]c2CO)n1 + hydrogen atom ([H])	113.6
C-H	COCC(=O)c1c[nH]c(Oc2cnccc2[CH]O)n1 + hydrogen atom ([H])	88.7
O-H	COCC(=O)c1c[nH]c(Oc2cnccc2C[O])n1 + hydrogen atom ([H])	108.4

COCC(=O)c1cc(C(C)(C)C)cc2c(B(O)O)cnnc12:

bond	radicals formed	enthalpy of homolysis (kcal/mol)
C-O	methyl radical ([CH3]) + CC(C)(C)c1cc(C(=O)C[O])c2nncc(B(O)O)c2c1	83.9
C-O	methoxy radical (C[O]) + [CH2]C(=O)c1cc(C(C)(C)C)cc2c(B(O)O)cnnc12	76.6
C-C	[CH2]OC + CC(C)(C)c1cc([C]=O)c2nncc(B(O)O)c2c1	79.2
C-C	COC[C]=O + CC(C)(C)c1c[c]c2nncc(B(O)O)c2c1	97.0
C-C	COCC(=O)c1c[c]cc2c(B(O)O)cnnc12 + tert-butyl radical (C[C](C)C)	100.4
C-C	COCC(=O)c1cc([C](C)C)cc2c(B(O)O)cnnc12 + methyl radical ([CH3])	74.7
C-B	COCC(=O)c1cc(C(C)(C)C)cc2[c]cnnc12 + O[B]O	114.2
B-O	COCC(=O)c1cc(C(C)(C)C)cc2c([B]O)cnnc12 + hydroxyl radical ([OH])	147.1
C-H	[CH2]OCC(=O)c1cc(C(C)(C)C)cc2c(B(O)O)cnnc12 + hydrogen atom ([H])	96.9
C-H	CO[CH]C(=O)c1cc(C(C)(C)C)cc2c(B(O)O)cnnc12 + hydrogen atom ([H])	82.8
C-H	COCC(=O)c1[c]c(C(C)(C)C)cc2c(B(O)O)cnnc12 + hydrogen atom ([H])	113.0
C-H	[CH2]C(C)(C)c1cc(C(=O)COC)c2nncc(B(O)O)c2c1 + hydrogen atom ([H])	102.8
C-H	COCC(=O)c1cc(C(C)(C)C)[c]c2c(B(O)O)cnnc12 + hydrogen atom ([H])	112.1
O-H	COCC(=O)c1cc(C(C)(C)C)cc2c(B([O])O)cnnc12 + hydrogen atom ([H])	112.1
C-H	COCC(=O)c1cc(C(C)(C)C)cc2c(B(O)O)[c]nnc12 + hydrogen atom ([H])	107.8

COCC(=O)c1nc2c(COC=O)cc(N[Si](C)(C)C)cc2s1:

bond	radicals formed	enthalpy of homolysis (kcal/mol)
C-O	methyl radical ([CH3]) + C[Si](C)(C)Nc1cc(COC=O)c2nc(C(=O)C[O])sc2c1	84.3
C-O	methoxy radical (C[O]) + [CH2]C(=O)c1nc2c(COC=O)cc(N[Si](C)(C)C)cc2s1	76.8
C-C	[CH2]OC + C[Si](C)(C)Nc1cc(COC=O)c2nc([C]=O)sc2c1	81.9
C-C	COC[C]=O + C[Si](C)(C)Nc1cc(COC=O)c2n[c]sc2c1	96.5
C-C	COCC(=O)c1nc2[c]cc(N[Si](C)(C)C)cc2s1 + [CH2]OC=O	104.5
C-O	[CH2]c1cc(N[Si](C)(C)C)cc2sc(C(=O)COC)nc12 + [O]C=O	78.2
C-O	COCC(=O)c1nc2c(C[O])cc(N[Si](C)(C)C)cc2s1 + formyl radical ([CH]=O)	99.0
C-N	COCC(=O)c1nc2c(COC=O)c[c]cc2s1 + C[Si](C)(C)[NH]	111.9
N-Si	COCC(=O)c1nc2c(COC=O)cc([NH])cc2s1 + C[Si](C)C	96.7
C-Si	COCC(=O)c1nc2c(COC=O)cc(N[Si](C)C)cc2s1 + methyl radical ([CH3])	92.9
C-H	[CH2]OCC(=O)c1nc2c(COC=O)cc(N[Si](C)(C)C)cc2s1 + hydrogen atom ([H])	98.0
C-H	CO[CH]C(=O)c1nc2c(COC=O)cc(N[Si](C)(C)C)cc2s1 + hydrogen atom ([H])	83.2
C-H	COCC(=O)c1nc2c([CH]OC=O)cc(N[Si](C)(C)C)cc2s1 + hydrogen atom ([H])	85.7
C-H	COCC(=O)c1nc2c(CO[C]=O)cc(N[Si](C)(C)C)cc2s1 + hydrogen atom ([H])	98.8
C-H	COCC(=O)c1nc2c(COC=O)[c]c(N[Si](C)(C)C)cc2s1 + hydrogen atom ([H])	114.4
N-H	COCC(=O)c1nc2c(COC=O)cc([N][Si](C)(C)C)cc2s1 + hydrogen atom ([H])	96.6
C-H	[CH2][Si](C)(C)Nc1cc(COC=O)c2nc(C(=O)COC)sc2c1 + hydrogen atom ([H])	101.7
C-H	COCC(=O)c1nc2c(COC=O)cc(N[Si](C)(C)C)[c]c2s1 + hydrogen atom ([H])	113.0

COCC(C)(CNO)c1cc(S)cc(S(C)(=O)=O)c1:

bond	radicals formed	enthalpy of homolysis (kcal/mol)
C-O	methyl radical ([CH3]) + CC(C[O])(CNO)c1cc(S)cc(S(C)(=O)=O)c1	83.3
C-O	methoxy radical (C[O]) + [CH2]C(C)(CNO)c1cc(S)cc(S(C)(=O)=O)c1	85.6
C-C	[CH2]OC + C[C](CNO)c1cc(S)cc(S(C)(=O)=O)c1	73.8
C-C	COC[C](CNO)c1cc(S)cc(S(C)(=O)=O)c1 + methyl radical ([CH3])	76.9
C-C	COC[C](C)c1cc(S)cc(S(C)(=O)=O)c1 + [CH2]NO	71.2
C-N	[CH2]C(C)(COC)c1cc(S)cc(S(C)(=O)=O)c1 + [NH]O	69.2
N-O	COCC(C)(C[NH])c1cc(S)cc(S(C)(=O)=O)c1 + hydroxyl radical ([OH])	60.7
C-C	COC[C](C)CNO + CS(=O)(=O)c1c[c]cc(S)c1	99.3
C-S	COCC(C)(CNO)c1c[c]cc(S(C)(=O)=O)c1 + sulfanyl radical ([SH])	87.0
C-S	COCC(C)(CNO)c1c[c]cc(S)c1 + C[S](=O)=O	82.5
C-S	COCC(C)(CNO)c1cc(S)cc([S](=O)=O)c1 + methyl radical ([CH3])	72.0
C-H	[CH2]OCC(C)(CNO)c1cc(S)cc(S(C)(=O)=O)c1 + hydrogen atom ([H])	96.4
C-H	CO[CH]C(C)(CNO)c1cc(S)cc(S(C)(=O)=O)c1 + hydrogen atom ([H])	95.3
C-H	[CH2]C(CNO)(COC)c1cc(S)cc(S(C)(=O)=O)c1 + hydrogen atom ([H])	101.9
C-H	COCC(C)([CH]NO)c1cc(S)cc(S(C)(=O)=O)c1 + hydrogen atom ([H])	92.8
N-H	COCC(C)(C[N]O)c1cc(S)cc(S(C)(=O)=O)c1 + hydrogen atom ([H])	80.5
O-H	COCC(C)(CN[O])c1cc(S)cc(S(C)(=O)=O)c1 + hydrogen atom ([H])	73.4
C-H	COCC(C)(CNO)c1[c]c(S)cc(S(C)(=O)=O)c1 + hydrogen atom ([H])	110.9
S-H	COCC(C)(CNO)c1cc([S])cc(S(C)(=O)=O)c1 + hydrogen atom ([H])	79.9
C-H	COCC(C)(CNO)c1cc(S)[c]c(S(C)(=O)=O)c1 + hydrogen atom ([H])	114.9
C-H	[CH2]S(=O)(=O)c1cc(S)cc(C(C)(CNO)COC)c1 + hydrogen atom ([H])	103.8
C-H	COCC(C)(CNO)c1[c]c(S(C)(=O)=O)cc(S)c1 + hydrogen atom ([H])	113.0

COCC(C)c1cnsn1:

bond	radicals formed	enthalpy of homolysis (kcal/mol)
C-O	methyl radical ([CH3]) + CC(C[O])c1cnsn1	84.2
C-O	methoxy radical (C[O]) + [CH2]C(C)c1cnsn1	87.1
C-C	COC[CH]c1cnsn1 + methyl radical ([CH3])	80.9
C-C	C[CH]COC + [c]1cnsn1	105.6
C-H	[CH2]OCC(C)c1cnsn1 + hydrogen atom ([H])	96.7
C-H	CO[CH]C(C)c1cnsn1 + hydrogen atom ([H])	95.8
C-H	COC[C](C)c1cnsn1 + hydrogen atom ([H])	88.4
C-H	[CH2]C(COC)c1cnsn1 + hydrogen atom ([H])	102.4
C-H	COCC(C)c1[c]nsn1 + hydrogen atom ([H])	113.4

COCC(C1CC1)n1cnnc1CC(=O)c1cnno1:

bond	radicals formed	enthalpy of homolysis (kcal/mol)
C-O	methyl radical ([CH3]) + [O]CC(C1CC1)n1cnnc1CC(=O)c1cnno1	85.1
C-O	methoxy radical (C[O]) + [CH2]C(C1CC1)n1cnnc1CC(=O)c1cnno1	87.4
C-C	[CH2]OC + O=C(Cc1nncn1[CH]C1CC1)c1cnno1	82.1
C-C	COC[CH]n1cnnc1CC(=O)c1cnno1 + [CH]1CC1	96.8
C-N	COC[CH]C1CC1 + O=C(CC1=NN=C[N]1)c1cnno1	89.7
C-C	COCC(C1CC1)n1[c]nnc1 + [CH2]C(=O)c1cnno1	105.0
C-C	[CH2]c1nncn1C(COC)C1CC1 + O=[C]c1cnno1	79.3
C-H	[CH2]OCC(C1CC1)n1cnnc1CC(=O)c1cnno1 + hydrogen atom ([H])	97.2
C-H	CO[CH]C(C1CC1)n1cnnc1CC(=O)c1cnno1 + hydrogen atom ([H])	95.0
C-H	COC[C](C1CC1)n1cnnc1CC(=O)c1cnno1 + hydrogen atom ([H])	96.3
C-H	COCC([C]1CC1)n1cnnc1CC(=O)c1cnno1 + hydrogen atom ([H])	106.3
C-H	COCC(C1[CH]C1)n1cnnc1CC(=O)c1cnno1 + hydrogen atom ([H])	109.0
C-H	COCC(C1CC1)n1[c]nnc1CC(=O)c1cnno1 + hydrogen atom ([H])	117.0
C-H	COCC(C1CC1)n1cnnc1[CH]C(=O)c1cnno1 + hydrogen atom ([H])	88.5
C-H	COCC(C1CC1)n1cnnc1CC(=O)c1[c]nno1 + hydrogen atom ([H])	123.4